Bond lengths and angles, computed (gas phase, atoms numbered as in the SMILES, hydrogens last)

C=C[C@@H](C=O)C(F)(F)F:

{"bond": "C1=C2", "length_angstrom": 1.330}
{"bond": "C2-C3", "length_angstrom": 1.503}
{"bond": "C3-C4", "length_angstrom": 1.523}
{"bond": "C4=O5", "length_angstrom": 1.202}
{"bond": "C3-C6", "length_angstrom": 1.514}
{"bond": "C6-F7", "length_angstrom": 1.332}
{"bond": "C6-F8", "length_angstrom": 1.341}
{"bond": "C6-F9", "length_angstrom": 1.337}
{"bond": "C1-H10", "length_angstrom": 1.081}
{"bond": "C1-H11", "length_angstrom": 1.080}
{"bond": "C2-H12", "length_angstrom": 1.083}
{"bond": "C3-H13", "length_angstrom": 1.089}
{"bond": "C4-H14", "length_angstrom": 1.103}

{"angle": "C1-C2-C3", "value_degrees": 123.0}
{"angle": "C2-C3-C4", "value_degrees": 109.2}
{"angle": "C2-C3-C6", "value_degrees": 111.2}
{"angle": "C4-C3-C6", "value_degrees": 109.8}
{"angle": "C3-C4-O5", "value_degrees": 122.6}
{"angle": "C3-C6-F7", "value_degrees": 111.8}
{"angle": "C3-C6-F8", "value_degrees": 111.5}
{"angle": "C3-C6-F9", "value_degrees": 111.0}
{"angle": "F7-C6-F8", "value_degrees": 107.5}
{"angle": "F7-C6-F9", "value_degrees": 107.7}
{"angle": "F8-C6-F9", "value_degrees": 107.1}

C=C[C@@H](C=O)C1CCC1:

{"bond": "C1=C2", "length_angstrom": 1.332}
{"bond": "C2-C3", "length_angstrom": 1.503}
{"bond": "C3-C4", "length_angstrom": 1.516}
{"bond": "C4=O5", "length_angstrom": 1.206}
{"bond": "C3-C6", "length_angstrom": 1.514}
{"bond": "C6-C7", "length_angstrom": 1.544}
{"bond": "C7-C8", "length_angstrom": 1.545}
{"bond": "C8-C9", "length_angstrom": 1.545}
{"bond": "C9-C6", "length_angstrom": 1.544}
{"bond": "C1-H10", "length_angstrom": 1.082}
{"bond": "C1-H11", "length_angstrom": 1.080}
{"bond": "C2-H12", "length_angstrom": 1.085}
{"bond": "C3-H13", "length_angstrom": 1.097}
{"bond": "C4-H14", "length_angstrom": 1.105}
{"bond": "C6-H15", "length_angstrom": 1.091}
{"bond": "C7-H16", "length_angstrom": 1.086}
{"bond": "C7-H17", "length_angstrom": 1.091}
{"bond": "C8-H18", "length_angstrom": 1.087}
{"bond": "C8-H19", "length_angstrom": 1.089}
{"bond": "C9-H20", "length_angstrom": 1.088}
{"bond": "C9-H21", "length_angstrom": 1.091}

{"angle": "C1-C2-C3", "value_degrees": 124.5}
{"angle": "C2-C3-C4", "value_degrees": 108.0}
{"angle": "C2-C3-C6", "value_degrees": 112.2}
{"angle": "C4-C3-C6", "value_degrees": 112.0}
{"angle": "C3-C4-O5", "value_degrees": 124.4}
{"angle": "C3-C6-C7", "value_degrees": 118.8}
{"angle": "C3-C6-C9", "value_degrees": 118.1}
{"angle": "C7-C6-C9", "value_degrees": 88.3}
{"angle": "C6-C7-C8", "value_degrees": 88.2}
{"angle": "C7-C8-C9", "value_degrees": 88.3}
{"angle": "C8-C9-C6", "value_degrees": 88.2}

C=C[C@@H](C=O)/C=C\C(F)F:

{"bond": "C1=C2", "length_angstrom": 1.332}
{"bond": "C2-C3", "length_angstrom": 1.509}
{"bond": "C3-C4", "length_angstrom": 1.522}
{"bond": "C4=O5", "length_angstrom": 1.204}
{"bond": "C3-C6", "length_angstrom": 1.505}
{"bond": "C6=C7", "length_angstrom": 1.333}
{"bond": "C7-C8", "length_angstrom": 1.487}
{"bond": "C8-F9", "length_angstrom": 1.364}
{"bond": "C8-F10", "length_angstrom": 1.361}
{"bond": "C1-H11", "length_angstrom": 1.083}
{"bond": "C1-H12", "length_angstrom": 1.080}
{"bond": "C2-H13", "length_angstrom": 1.084}
{"bond": "C3-H14", "length_angstrom": 1.094}
{"bond": "C4-H15", "length_angstrom": 1.104}
{"bond": "C6-H16", "length_angstrom": 1.082}
{"bond": "C7-H17", "length_angstrom": 1.082}
{"bond": "C8-H18", "length_angstrom": 1.088}

{"angle": "C1-C2-C3", "value_degrees": 123.8}
{"angle": "C2-C3-C4", "value_degrees": 107.0}
{"angle": "C2-C3-C6", "value_degrees": 112.5}
{"angle": "C4-C3-C6", "value_degrees": 111.6}
{"angle": "C3-C4-O5", "value_degrees": 124.8}
{"angle": "C3-C6-C7", "value_degrees": 125.2}
{"angle": "C6-C7-C8", "value_degrees": 124.2}
{"angle": "C7-C8-F9", "value_degrees": 110.2}
{"angle": "C7-C8-F10", "value_degrees": 109.6}
{"angle": "F9-C8-F10", "value_degrees": 106.5}

C=C[C@@H](C=O)/C=C/CCO:

{"bond": "C1=C2", "length_angstrom": 1.333}
{"bond": "C2-C3", "length_angstrom": 1.506}
{"bond": "C3-C4", "length_angstrom": 1.518}
{"bond": "C4=O5", "length_angstrom": 1.208}
{"bond": "C3-C6", "length_angstrom": 1.503}
{"bond": "C6=C7", "length_angstrom": 1.332}
{"bond": "C7-C8", "length_angstrom": 1.494}
{"bond": "C8-C9", "length_angstrom": 1.532}
{"bond": "C9-O10", "length_angstrom": 1.410}
{"bond": "C1-H11", "length_angstrom": 1.080}
{"bond": "C1-H12", "length_angstrom": 1.082}
{"bond": "C2-H13", "length_angstrom": 1.083}
{"bond": "C3-H14", "length_angstrom": 1.096}
{"bond": "C4-H15", "length_angstrom": 1.103}
{"bond": "C6-H16", "length_angstrom": 1.085}
{"bond": "C7-H17", "length_angstrom": 1.085}
{"bond": "C8-H18", "length_angstrom": 1.091}
{"bond": "C8-H19", "length_angstrom": 1.090}
{"bond": "C9-H20", "length_angstrom": 1.089}
{"bond": "C9-H21", "length_angstrom": 1.095}
{"bond": "O10-H22", "length_angstrom": 0.965}

{"angle": "C1-C2-C3", "value_degrees": 124.8}
{"angle": "C2-C3-C4", "value_degrees": 109.6}
{"angle": "C2-C3-C6", "value_degrees": 114.4}
{"angle": "C4-C3-C6", "value_degrees": 110.0}
{"angle": "C3-C4-O5", "value_degrees": 124.4}
{"angle": "C3-C6-C7", "value_degrees": 124.8}
{"angle": "C6-C7-C8", "value_degrees": 122.8}
{"angle": "C7-C8-C9", "value_degrees": 109.1}
{"angle": "C8-C9-O10", "value_degrees": 112.4}

C=C[C@@H](C=O)/C=C\SC:

{"bond": "C1=C2", "length_angstrom": 1.331}
{"bond": "C2-C3", "length_angstrom": 1.510}
{"bond": "C3-C4", "length_angstrom": 1.516}
{"bond": "C4=O5", "length_angstrom": 1.206}
{"bond": "C3-C6", "length_angstrom": 1.498}
{"bond": "C6=C7", "length_angstrom": 1.337}
{"bond": "C7-S8", "length_angstrom": 1.749}
{"bond": "S8-C9", "length_angstrom": 1.803}
{"bond": "C1-H10", "length_angstrom": 1.082}
{"bond": "C1-H11", "length_angstrom": 1.080}
{"bond": "C2-H12", "length_angstrom": 1.084}
{"bond": "C3-H13", "length_angstrom": 1.097}
{"bond": "C4-H14", "length_angstrom": 1.104}
{"bond": "C6-H15", "length_angstrom": 1.081}
{"bond": "C7-H16", "length_angstrom": 1.083}
{"bond": "C9-H17", "length_angstrom": 1.086}
{"bond": "C9-H18", "length_angstrom": 1.087}
{"bond": "C9-H19", "length_angstrom": 1.088}

{"angle": "C1-C2-C3", "value_degrees": 123.8}
{"angle": "C2-C3-C4", "value_degrees": 107.7}
{"angle": "C2-C3-C6", "value_degrees": 112.3}
{"angle": "C4-C3-C6", "value_degrees": 112.4}
{"angle": "C3-C4-O5", "value_degrees": 124.9}
{"angle": "C3-C6-C7", "value_degrees": 123.2}
{"angle": "C6-C7-S8", "value_degrees": 123.8}
{"angle": "C7-S8-C9", "value_degrees": 99.3}

C=C[C@@H](C=O)/C=C\[N+](=O)[O-]:

{"bond": "C1=C2", "length_angstrom": 1.332}
{"bond": "C2-C3", "length_angstrom": 1.514}
{"bond": "C3-C4", "length_angstrom": 1.513}
{"bond": "C4=O5", "length_angstrom": 1.206}
{"bond": "C3-C6", "length_angstrom": 1.498}
{"bond": "C6=C7", "length_angstrom": 1.331}
{"bond": "C7-N8", "length_angstrom": 1.452}
{"bond": "N8=O9", "length_angstrom": 1.223}
{"bond": "N8-O10", "length_angstrom": 1.226}
{"bond": "C1-H11", "length_angstrom": 1.082}
{"bond": "C1-H12", "length_angstrom": 1.080}
{"bond": "C2-H13", "length_angstrom": 1.081}
{"bond": "C3-H14", "length_angstrom": 1.091}
{"bond": "C4-H15", "length_angstrom": 1.103}
{"bond": "C6-H16", "length_angstrom": 1.083}
{"bond": "C7-H17", "length_angstrom": 1.076}

{"angle": "C1-C2-C3", "value_degrees": 124.2}
{"angle": "C2-C3-C4", "value_degrees": 109.8}
{"angle": "C2-C3-C6", "value_degrees": 110.3}
{"angle": "C4-C3-C6", "value_degrees": 111.0}
{"angle": "C3-C4-O5", "value_degrees": 124.7}
{"angle": "C3-C6-C7", "value_degrees": 129.4}
{"angle": "C6-C7-N8", "value_degrees": 124.3}
{"angle": "C7-N8-O9", "value_degrees": 115.9}
{"angle": "C7-N8-O10", "value_degrees": 119.3}
{"angle": "O9-N8-O10", "value_degrees": 124.8}